Enthalpies of homolysis (calculated, gas phase, 298.15 K, ±1.8 kJ/mol)

**C=CCCOCOC**

bond  radicals formed                       enthalpy of homolysis (kJ/mol)
C-H   [CH]=CCCOCOC + hydrogen atom ([H])    466
C-H   C=[C]CCOCOC + hydrogen atom ([H])     452
C-C   vinyl radical ([CH]=C) + [CH2]COCOC   423
C-H   C=CCCO[CH]OC + hydrogen atom ([H])    407
C-H   [CH2]OCOCCC=C + hydrogen atom ([H])   407
C-H   C=CC[CH]OCOC + hydrogen atom ([H])    403
C-O   C=CCC[O] + [CH2]OC                    372
C-O   [CH2]OCCC=C + methoxy radical (C[O])  371
C-H   C=C[CH]COCOC + hydrogen atom ([H])    362
C-O   [CH2]CC=C + COC[O]                    358
C-O   C=CCCOC[O] + methyl radical ([CH3])   348
C-C   allyl radical ([CH2]C=C) + [CH2]OCOC  305

**CC(=C=O)C1CO1**

bond  radicals formed                          enthalpy of homolysis (kJ/mol)
C-H   CC(=C=O)C1[CH]O1 + hydrogen atom ([H])   429
C-H   CC(=C=O)[C]1CO1 + hydrogen atom ([H])    411
C-C   C[C]=C=O + [CH]1CO1                      400
C-H   [CH2]C(=C=O)C1CO1 + hydrogen atom ([H])  382
C-C   methyl radical ([CH3]) + O=C=[C]C1CO1    377

**O=CC1=NCCO1**

bond  radicals formed                       enthalpy of homolysis (kJ/mol)
C-C   formyl radical ([CH]=O) + [C]1=NCCO1  404
C-H   O=CC1=NC[CH]O1 + hydrogen atom ([H])  400
C-H   O=[C]C1=NCCO1 + hydrogen atom ([H])   391
C-H   O=CC1=N[CH]CO1 + hydrogen atom ([H])  339